Bonds broken and formed (computed, isolated molecules, 298.15 K, bond dissociation enthalpies in kcal/mol, ±0.5 kcal/mol)

CSCCS(C)=O + Cl -> CCl + CS(=O)CCS; broken C-S in CSCCS(C)=O 73.8, Cl-H in Cl 103.0; formed C-Cl in CCl 83.6, S-H in CS(=O)CCS 87.6; ΔH 176.8 - 171.2 = 5.6 kcal/mol